**Conformers, computed (isolated molecules, atoms numbered as in the SMILES, hydrogens last, ±0.004 eV)**

C/N=C(/CC(=O)O)OC

conformer	shape	ΔE (eV)
1	N2-C3-C4-C5 0°; C3-C4-C5-O6 -179°; C4-C5-O7-H15 -1°; N2-C3-O8-C9 -180°; hydrogen bond O7-H···N2 1.67 Å	0.000
2	N2-C3-C4-C5 101°; C3-C4-C5-O6 14°; C4-C5-O7-H15 -180°; N2-C3-O8-C9 180°	0.148

O=CCO[SiH2]Oc1ccccc1

conformer	shape	ΔE (eV)
1	O1-C2-C3-O4 7°; C2-C3-O4-Si5 -33°; C3-O4-Si5-O6 -149°; O4-Si5-O6-C7 -76°; Si5-O6-C7-C8 -151°	0.000
2	O1-C2-C3-O4 -179°; C2-C3-O4-Si5 -172°; C3-O4-Si5-O6 -58°; O4-Si5-O6-C7 -69°; Si5-O6-C7-C8 20°	0.039
3	O1-C2-C3-O4 -175°; C2-C3-O4-Si5 173°; C3-O4-Si5-O6 55°; O4-Si5-O6-C7 65°; Si5-O6-C7-C8 -14°	0.040
4	O1-C2-C3-O4 5°; C2-C3-O4-Si5 -76°; C3-O4-Si5-O6 -48°; O4-Si5-O6-C7 -66°; Si5-O6-C7-C8 17°	0.049
5	O1-C2-C3-O4 -9°; C2-C3-O4-Si5 70°; C3-O4-Si5-O6 35°; O4-Si5-O6-C7 -86°; Si5-O6-C7-C8 -13°	0.060

CC(C)(C)c1ncncc1OCc1ccncn1

conformer	shape	ΔE (eV)
1	C1-C2-C5-N6 -120°; C9-C10-O11-C12 0°; C10-O11-C12-C13 74°; O11-C12-C13-C14 18°	0.000
2	C1-C2-C5-N6 118°; C9-C10-O11-C12 0°; C10-O11-C12-C13 180°; O11-C12-C13-C14 3°	0.001

C=Cc1nc(C(=O)O)cs1

conformer	shape	ΔE (eV)
1	C1-C2-C3-N4 179°; N4-C5-C6-O7 179°; C5-C6-O8-H14 0°; hydrogen bond O8-H···N4 2.08 Å	0.000
2	C1-C2-C3-N4 0°; N4-C5-C6-O7 -179°; C5-C6-O8-H14 0°; hydrogen bond O8-H···N4 2.08 Å	0.017
3	C1-C2-C3-N4 -179°; N4-C5-C6-O7 180°; C5-C6-O8-H14 180°	0.071
4	C1-C2-C3-N4 0°; N4-C5-C6-O7 -180°; C5-C6-O8-H14 180°	0.085
5	C1-C2-C3-N4 179°; N4-C5-C6-O7 1°; C5-C6-O8-H14 -180°	0.095

Fc1ccc(/C=C\C=C\[SiH3])cc1

conformer	shape	ΔE (eV)
1	C4-C5-C6-C7 142°; C6-C7-C8-C9 175°	0.000
2	C4-C5-C6-C7 142°; C6-C7-C8-C9 -41°	0.169

COc1ccc([C@@](C)(O)C#N)cc1

conformer	shape	ΔE (eV)
1	C1-O2-C3-C4 -2°; C5-C6-C7-C8 105°; C6-C7-O9-H22 53°	0.000
2	C1-O2-C3-C4 178°; C5-C6-C7-C8 77°; C6-C7-O9-H22 -176°	0.064
3	C1-O2-C3-C4 1°; C5-C6-C7-C8 2°; C6-C7-O9-H22 -43°	0.122
4	C1-O2-C3-C4 -180°; C5-C6-C7-C8 1°; C6-C7-O9-H22 -42°	0.124